Heats of reaction (calculated, gas phase, 298.15 K, ±0.02 to 0.05 eV)

reaction: heat of reaction (eV)
- CCOc1ccsc1 + ClCl = CC(Cl)Oc1ccsc1 + Cl: -1.405
- CCOc1ccsc1 + ClCl = ClCCOc1ccsc1 + Cl: -1.145
- CCOc1ccsc1 + C = CC + COc1ccsc1: 0.257
- CCOc1ccsc1 + O[N+](=O)[O-] = CCOc1csc([N+](=O)[O-])c1 + O: -1.149
- C=CC(N)C(=O)OCC(C)=O + C=CC=C = CC(=O)COC(=O)C(N)C1CC=CCC1: -1.745
- C=CC(N)C(=O)OCC(C)=O + Cl = CC(=O)COC(=O)C(N)C(C)Cl: -0.766
- C=CC(N)C(=O)OCC(C)=O + CO = C=CC(N)C(=O)OCC(C)(O)OC: -0.422
- C=CC(N)C(=O)OCC(C)=O + ClCl = C=CC(N)(Cl)C(=O)OCC(C)=O + Cl: -1.306
- COC(=O)C(O)C(=O)CCCl + CO = COC(=O)C(O)C(O)(CCCl)OC: -0.514
- COC(=O)C(O)C(=O)CCCl + O = COC(=O)C(O)C(O)(O)CCCl: -0.365
- COC(=O)C(O)C(=O)CCCl = C=CC(=O)C(O)C(=O)OC + Cl: 0.627
- COC(=O)C(O)C(=O)CCCl + C = CC(O)C(=O)CCCl + COC=O: 0.231
- O=Cc1cccc(OCc2ccccc2)c1 + ClCl = O=Cc1cccc(OCc2ccc(Cl)cc2)c1 + Cl: -1.270
- O=Cc1cccc(OCc2ccccc2)c1 + NO = ON=Cc1cccc(OCc2ccccc2)c1 + O: -0.439
- O=Cc1cccc(OCc2ccccc2)c1 + CN = CN=Cc1cccc(OCc2ccccc2)c1 + O: -0.220
- O=Cc1cccc(OCc2ccccc2)c1 + CO = COC(O)c1cccc(OCc2ccccc2)c1: -0.332
- C=Cc1nccc(Cl)n1 + C = C=C + Cc1nccc(Cl)n1: 0.281
- C=Cc1nccc(Cl)n1 + ClCl = C=Cc1ncc(Cl)c(Cl)n1 + Cl: -1.121
- C=Cc1nccc(Cl)n1 + ClCl = C=Cc1nc(Cl)cc(Cl)n1 + Cl: -1.307
- C=Cc1nccc(Cl)n1 + [H][H] = CCc1nccc(Cl)n1: -1.240
- CC1NCCC1C=NO + [H][H] = CC1NCCC1CNO: -0.579
- CC1NCCC1C=NO + ClCl = CC1NCCC1(Cl)C=NO + Cl: -1.334
- CC1NCCC1C=NO + C = C=NO + CC1CCNC1C: 0.318
- CC1NCCC1C=NO + ClCl = CC1NC(Cl)CC1C=NO + Cl: -1.600
- O=C(C=CC[N+](=O)[O-])CO + Br = O=C(CO)CC(Br)C[N+](=O)[O-]: -0.698
- O=C(C=CC[N+](=O)[O-])CO + BrBr = O=C(CO)C(Br)C(Br)C[N+](=O)[O-]: -1.015
- O=C(C=CC[N+](=O)[O-])CO + CO = COC(O)(C=CC[N+](=O)[O-])CO: -0.349
- O=C(C=CC[N+](=O)[O-])CO + C=CC=C = O=C(CO)C1CC=CCC1C[N+](=O)[O-]: -1.822
- NCOc1cccc(F)c1 + ClCl = NCOc1cc(F)cc(Cl)c1 + Cl: -1.247
- NCOc1cccc(F)c1 + O[N+](=O)[O-] = NCOc1cccc(F)c1[N+](=O)[O-] + O: -0.901
- NCOc1cccc(F)c1 + ClCl = NCOc1cccc(F)c1Cl + Cl: -1.096
- NCOc1cccc(F)c1 + ClCl = NC(Cl)Oc1cccc(F)c1 + Cl: -1.371
- CC(COC(=O)c1nnns1)NC(=O)c1nccs1 + ClCl = CC(COC(=O)c1nnns1)NC(=O)c1ncc(Cl)s1 + Cl: -1.043
- CC(COC(=O)c1nnns1)NC(=O)c1nccs1 + O = CC(N)COC(=O)c1nnns1 + O=C(O)c1nccs1: 0.481
- CC(COC(=O)c1nnns1)NC(=O)c1nccs1 + C = CCNC(=O)c1nccs1 + CCOC(=O)c1nnns1: 0.291
- CC(COC(=O)c1nnns1)NC(=O)c1nccs1 + ClCl = CC(Cl)(COC(=O)c1nnns1)NC(=O)c1nccs1 + Cl: -1.161
- O=C(O)C(=NO)c1cc(OC(=O)c2cc[nH]c2)sn1 + ClCl = O=C(O)C(=NO)c1cc(OC(=O)c2c[nH]c(Cl)c2)sn1 + Cl: -1.036
- O=C(O)C(=NO)c1cc(OC(=O)c2cc[nH]c2)sn1 = O=C(Oc1cc(C=NO)ns1)c1cc[nH]c1 + O=C=O: -0.450
- O=C(O)C(=NO)c1cc(OC(=O)c2cc[nH]c2)sn1 + O[N+](=O)[O-] = O=C(O)C(=NO)c1cc(OC(=O)c2cc[nH]c2[N+](=O)[O-])sn1 + O: -1.123
- O=C(O)C(=NO)c1cc(OC(=O)c2cc[nH]c2)sn1 + [H][H] = O=C(Oc1cc(C(NO)C(=O)O)ns1)c1cc[nH]c1: -0.720
- O=C(Nc1cocn1)Nc1cnnc2ccccc12 + ClCl = O=C(Nc1cocn1)Nc1cnnc2c(Cl)cccc12 + Cl: -1.144
- O=C(Nc1cocn1)Nc1cnnc2ccccc12 + O[N+](=O)[O-] = O=C(Nc1cocn1)Nc1c([N+](=O)[O-])nnc2ccccc12 + O: -1.102
- O=C(Nc1cocn1)Nc1cnnc2ccccc12 + O[N+](=O)[O-] = O=C(Nc1cocn1)Nc1cnnc2cccc([N+](=O)[O-])c12 + O: -1.010
- O=C(Nc1cocn1)Nc1cnnc2ccccc12 + ClCl = O=C(Nc1cocn1)Nc1cnnc2cccc(Cl)c12 + Cl: -1.095
- N#Cc1cc([N+](=O)[O-])n[nH]1 + O = NC(=O)c1cc([N+](=O)[O-])n[nH]1: -1.064
- N#Cc1cc([N+](=O)[O-])n[nH]1 + 3 [H][H] = N#Cc1cc(N)n[nH]1 + 2 O: -5.089
- N#Cc1cc([N+](=O)[O-])n[nH]1 + ClCl = N#Cc1[nH]nc([N+](=O)[O-])c1Cl + Cl: -0.904
- N#Cc1cc([N+](=O)[O-])n[nH]1 + O[N+](=O)[O-] = N#Cc1[nH]nc([N+](=O)[O-])c1[N+](=O)[O-] + O: -0.595